Proton affinities of O=CC(=O)C=CC(O)F (computed, gas phase, 298.15 K, ±2 kJ/mol):

ion formed            atom  proton affinity (kJ/mol)
O=CC(=[OH+])C=CC(O)F  O     793.1
O=C(C=[OH+])C=CC(O)F  O     773.9